Bond lengths and angles of Cl[C@@H]1CCCC[C@H]1Cl (calculated, gas phase, atoms numbered as in the SMILES, hydrogens last)

| bond | length (Å) |
| --- | --- |
| Cl1-C2 | 1.803 |
| C2-C3 | 1.519 |
| C3-C4 | 1.525 |
| C4-C5 | 1.525 |
| C5-C6 | 1.524 |
| C6-C7 | 1.519 |
| C7-Cl8 | 1.803 |
| C7-C2 | 1.525 |
| C2-H9 | 1.086 |
| C3-H10 | 1.093 |
| C3-H11 | 1.089 |
| C4-H12 | 1.090 |
| C4-H13 | 1.092 |
| C5-H14 | 1.092 |
| C5-H15 | 1.090 |
| C6-H16 | 1.093 |
| C6-H17 | 1.089 |
| C7-H18 | 1.086 |

| angle | value (degrees) |
| --- | --- |
| Cl1-C2-C3 | 110.2 |
| Cl1-C2-C7 | 107.4 |
| C3-C2-C7 | 112.9 |
| C2-C3-C4 | 112.4 |
| C3-C4-C5 | 110.9 |
| C4-C5-C6 | 110.9 |
| C5-C6-C7 | 112.4 |
| C6-C7-Cl8 | 110.3 |
| C6-C7-C2 | 112.9 |
| Cl8-C7-C2 | 107.3 |